Tautomeric equilibria, calculated (isolated molecules, 298.15 K, machine-learned potential, ±3 kJ/mol):

tautomer A: tautomer B, ΔH (A to B) (kJ/mol), ΔG (A to B) (kJ/mol), B at equilibrium (%)
Nc1ccc(COC(=O)C=CO)cc1: Nc1ccc(COC(=O)CC=O)cc1, 14, 8, 4